## Computed vibrations (gas phase, harmonic)

### CC[C@@H](C)n1ncc(N(C)O)n1, C7H14N4O

Vibrational wavenumbers, cm⁻¹: 29, 49, 63, 123, 138, 183, 224, 228, 234, 248, 278, 325, 361, 377, 443, 484, 500, 521, 623, 681, 697, 727, 812, 832, 872, 918, 977, 1004, 1019, 1045, 1050, 1114, 1122, 1146, 1153, 1173, 1203, 1230, 1284, 1324, 1332, 1362, 1380, 1392, 1402, 1415, 1422, 1436, 1445, 1473, 1487, 1491, 1499, 1505, 1507, 1510, 1512, 1578, 3028, 3040, 3044, 3048, 3082, 3097, 3117, 3122, 3126, 3131, 3136, 3165, 3301, 3824
Zero-point energy: 582 kJ/mol
Entropy at 298.15 K (vibrations below 60 cm^-1 counted as 60): 468.3 J/(mol K)
Rotational constants (GHz): 1.681, 0.547, 0.534

### CC[C@@H](C1CCCCC1)[C@@H]1CCCC[C@@H]1CSC1CCCCC1, C22H40S

Vibrational wavenumbers, cm⁻¹: 9, 29, 48, 59, 64, 84, 89, 117, 121, 131, 140, 166, 200, 224, 229, 230, 242, 259, 281, 289, 314, 328, 333, 344, 367, 375, 384, 412, 440, 445, 453, 453, 481, 492, 500, 508, 572, 606, 679, 736, 757, 769, 784, 798, 798, 819, 825, 831, 840, 841, 866, 870, 880, 887, 894, 903, 917, 926, 934, 942, 944, 972, 989, 1006, 1026, 1034, 1045, 1050, 1052, 1058, 1061, 1069, 1080, 1087, 1090, 1100, 1109, 1114, 1121, 1131, 1134, 1136, 1156, 1162, 1172, 1200, 1206, 1215, 1226, 1245, 1257, 1266, 1278, 1290, 1291, 1295, 1298, 1300, 1305, 1306, 1318, 1320, 1325, 1338, 1339, 1345, 1357, 1362, 1367, 1371, 1374, 1378, 1381, 1382, 1386, 1386, 1387, 1388, 1390, 1392, 1396, 1406, 1408, 1414, 1416, 1463, 1484, 1487, 1489, 1490, 1492, 1492, 1494, 1495, 1496, 1498, 1501, 1507, 1508, 1509, 1510, 1515, 1516, 2990, 2999, 3011, 3012, 3012, 3014, 3014, 3015, 3016, 3018, 3021, 3022, 3022, 3024, 3025, 3025, 3028, 3032, 3033, 3037, 3053, 3061, 3071, 3071, 3071, 3072, 3073, 3075, 3077, 3078, 3078, 3080, 3086, 3087, 3087, 3091, 3094, 3104, 3118, 3132
Zero-point energy: 1546 kJ/mol
Entropy at 298.15 K (vibrations below 60 cm^-1 counted as 60): 668.9 J/(mol K)
Rotational constants (GHz): 0.257, 0.186, 0.137

### CC[C@@H](C1CCCCC1)[C@@H]1CCCC[C@H]1CSC1CCCCC1, C22H40S

Vibrational wavenumbers, cm⁻¹: 12, 21, 35, 42, 63, 76, 82, 100, 130, 142, 159, 181, 186, 202, 227, 230, 236, 252, 265, 277, 295, 301, 330, 339, 350, 373, 406, 419, 423, 439, 451, 465, 477, 509, 517, 563, 572, 610, 685, 689, 727, 770, 777, 779, 797, 809, 817, 830, 835, 858, 867, 870, 885, 895, 903, 906, 909, 912, 924, 942, 964, 972, 991, 1004, 1027, 1032, 1041, 1046, 1056, 1061, 1072, 1073, 1079, 1088, 1097, 1106, 1111, 1123, 1124, 1134, 1138, 1146, 1157, 1171, 1176, 1188, 1196, 1216, 1222, 1225, 1247, 1268, 1280, 1282, 1289, 1295, 1298, 1303, 1305, 1306, 1313, 1327, 1339, 1341, 1347, 1348, 1360, 1361, 1371, 1372, 1376, 1379, 1380, 1381, 1382, 1384, 1388, 1388, 1391, 1391, 1397, 1400, 1417, 1420, 1425, 1467, 1484, 1486, 1488, 1489, 1490, 1490, 1493, 1495, 1496, 1496, 1506, 1507, 1509, 1512, 1516, 1518, 1523, 2974, 2996, 3001, 3009, 3010, 3013, 3014, 3016, 3020, 3024, 3027, 3032, 3034, 3035, 3038, 3040, 3043, 3044, 3046, 3047, 3048, 3050, 3056, 3068, 3071, 3072, 3072, 3076, 3080, 3084, 3086, 3087, 3089, 3092, 3093, 3094, 3097, 3103, 3118, 3129
Zero-point energy: 1546 kJ/mol
Entropy at 298.15 K (vibrations below 60 cm^-1 counted as 60): 672.5 J/(mol K)
Rotational constants (GHz): 0.255, 0.184, 0.126